Calculated positions (Å) and forces (eV/Å, ±0.009), distorted molecules. Atoms in the order of the SMILES, hydrogens last

OB(O)/C=C(\O)CC1CCC1:

Energy above the relaxed shape: 3.478 eV

atom x y z Fx Fy Fz
O1 -3.999 -0.187 2.624 -6.599 1.545 -12.501
B2 -3.181 -0.455 1.462 -0.395 1.809 -0.236
O3 -3.716 -0.253 0.181 -4.553 -0.244 2.235
C4 -1.629 -0.621 1.473 -1.666 0.379 -4.449
C5 -0.801 -0.631 0.377 -3.975 -2.090 -3.089
O6 -1.425 -0.727 -1.002 -0.231 1.418 3.256
C7 0.646 -0.913 0.336 -0.113 0.102 -4.749
C8 1.381 0.336 -0.064 -0.094 0.581 -2.571
C9 2.946 0.264 -0.330 -1.920 2.156 1.310
C10 2.790 1.246 -1.487 -2.626 -1.898 -0.752
C11 1.268 0.751 -1.671 -0.043 1.442 1.523
H12 -3.481 -0.354 3.222 8.219 -2.573 10.892
H13 -4.781 -0.179 0.334 3.827 -0.113 -0.870
H14 -1.111 -0.661 2.301 2.446 -0.212 4.513
H15 -2.412 -0.431 -0.890 2.533 -0.856 -0.127
H16 0.978 -1.759 -0.421 -1.246 1.553 1.253
H17 0.914 -1.258 1.225 1.323 -1.285 4.102
H18 0.971 1.202 0.527 1.032 -0.624 -0.442
H19 3.490 0.617 0.548 0.601 -0.614 -0.315
H20 3.157 -0.692 -0.746 0.553 -0.830 0.224
H21 2.771 2.272 -1.315 0.356 1.637 0.809
H22 3.293 1.028 -2.375 1.396 -0.132 -1.125
H23 0.477 1.529 -1.959 1.172 -1.062 0.528
H24 1.192 -0.074 -2.389 0.004 -0.089 0.582

C=CC/C=C/C(=O)OC[S@@](C)=O:

Energy above the relaxed shape: 9.892 eV

atom x y z Fx Fy Fz
C1 1.942 0.168 3.864 -0.344 1.957 -6.216
C2 1.230 1.201 2.782 5.881 -10.073 9.853
C3 2.052 1.680 1.869 -1.572 -3.875 -7.722
C4 1.309 1.468 0.498 -6.191 -7.578 9.430
C5 0.064 0.692 0.529 1.560 1.520 -0.092
C6 -0.771 0.676 -0.744 4.795 1.204 -6.235
O7 -0.416 1.183 -2.010 -1.443 -1.079 7.176
O8 -1.591 -0.331 -0.796 -2.858 1.477 0.480
C9 -2.467 -0.310 -1.979 -0.298 -2.056 0.763
S10 -2.144 -1.921 -2.615 -4.963 -5.174 -1.790
C11 -0.471 -2.039 -2.666 1.469 8.865 1.963
O12 -2.673 -3.243 -1.779 1.701 4.222 -1.420
H13 1.436 -0.369 4.638 -0.501 0.162 0.396
H14 2.922 -0.424 3.423 -2.418 1.926 1.242
H15 0.378 1.511 3.078 -5.721 2.468 1.578
H16 2.935 1.256 1.690 3.705 -1.738 0.285
H17 2.112 2.603 1.960 1.141 8.704 0.482
H18 1.426 1.996 -0.234 1.771 5.601 -8.306
H19 -0.397 0.060 1.454 1.478 1.683 -2.478
H20 -2.235 0.344 -2.843 0.190 0.064 1.245
H21 -3.571 -0.367 -1.722 1.494 0.483 0.178
H22 -0.164 -2.742 -3.227 1.927 -6.016 -2.917
H23 0.058 -1.104 -3.416 -1.914 -1.947 2.460
H24 -0.188 -1.848 -1.631 1.113 -0.801 -0.356

C=CO[C@@H](/C=C/Cc1ccccc1)C(N)=O:

Energy above the relaxed shape: 2.113 eV

atom x y z Fx Fy Fz
C1 -4.398 -0.515 -1.599 2.390 0.654 2.759
C2 -4.059 -0.151 -0.264 -1.393 -2.147 -5.784
O3 -2.807 -0.221 0.171 -0.459 1.059 3.272
C4 -1.754 -0.370 -0.688 2.428 0.445 1.316
C5 -0.415 0.126 -0.006 -3.169 0.767 0.967
C6 -0.449 0.703 1.208 0.566 -0.464 0.666
C7 0.815 1.127 1.955 0.510 -0.047 -3.347
C8 2.059 1.010 1.032 -2.032 -2.281 3.898
C9 2.497 2.020 0.331 -0.017 5.444 -3.769
C10 3.552 1.998 -0.598 0.112 -4.872 3.446
C11 4.318 0.794 -0.527 0.056 1.596 -1.811
C12 3.895 -0.280 0.244 2.352 -0.818 -0.349
C13 2.806 -0.140 1.053 -0.601 -3.496 1.455
C14 -1.510 -1.791 -0.981 1.383 -0.232 -7.150
N15 -1.917 -2.692 -0.149 1.287 -2.364 -0.635
O16 -1.033 -2.062 -2.165 -0.969 0.570 4.115
H17 -3.686 -0.815 -2.405 -0.568 0.376 1.033
H18 -5.414 -0.568 -1.817 -1.482 0.136 -0.400
H19 -4.906 -0.013 0.393 0.709 0.309 0.692
H20 -1.942 0.160 -1.578 0.033 0.510 -1.246
H21 0.467 0.063 -0.568 0.952 -0.286 -0.768
H22 -1.354 0.777 1.830 0.223 -0.088 -0.762
H23 0.973 0.531 2.789 0.116 -1.250 1.585
H24 0.723 2.124 2.293 -0.162 1.182 0.315
H25 1.910 2.967 0.312 0.310 -0.734 0.289
H26 3.816 2.788 -1.161 0.790 2.471 -1.742
H27 5.215 0.716 -1.168 -0.567 -0.127 0.477
H28 4.576 -1.185 0.249 -1.230 1.053 0.145
H29 2.533 -1.066 1.705 0.211 1.925 -1.126
H30 -2.504 -2.446 0.556 -1.721 0.663 2.374
H31 -1.833 -3.651 -0.440 -0.056 0.047 0.086